## Bond lengths and angles of CC(C)[C@@H](O)C(C)(C)c1nsc(S(N)(=O)=O)n1 (computed, isolated molecules, atoms numbered as in the SMILES, hydrogens last)

bond	length (Å)
C1-C2	1.526
C2-C3	1.526
C2-C4	1.537
C4-O5	1.417
C4-C6	1.554
C6-C7	1.535
C6-C8	1.527
C6-C9	1.509
C9:N10	1.325
N10:S11	1.637
S11:C12	1.701
C12-S13	1.767
S13-N14	1.621
S13=O15	1.425
S13=O16	1.420
C12:N17	1.303
N17:C9	1.368
C1-H18	1.090
C1-H19	1.089
C1-H20	1.090
C2-H21	1.093
C3-H22	1.091
C3-H23	1.090
C3-H24	1.090
C4-H25	1.095
O5-H26	0.965
C7-H27	1.087
C7-H28	1.090
C7-H29	1.090
C8-H30	1.091
C8-H31	1.087
C8-H32	1.088
N14-H33	1.008
N14-H34	1.008

angle	value (degrees)
C1-C2-C3	110.0
C1-C2-C4	108.8
C3-C2-C4	114.3
C2-C4-O5	111.2
C2-C4-C6	116.6
O5-C4-C6	112.2
C4-C6-C7	108.2
C4-C6-C8	110.1
C4-C6-C9	111.6
C7-C6-C8	108.9
C7-C6-C9	107.7
C8-C6-C9	110.2
C6-C9-N10	120.8
C6-C9-N17	121.6